Proton affinities (calculated, isolated molecules, 298.15 K, from a machine-learned potential, ±0.02 eV):

CN(C)CC(O)CP(=O)(O)O

ion formed,atom,proton affinity (eV)
C[NH+](C)CC(O)CP(=O)(O)O,N,10.044

C=Cc1cccc(C(=O)OCO)c1

ion formed,atom,proton affinity (eV)
C=Cc1cccc(C(=[OH+])OCO)c1,O,8.711
C=Cc1cccc(C(=O)[OH+]CO)c1,O,7.916

OC(Cl)c1ccc(C(F)(F)F)cc1

ion formed,atom,proton affinity (eV)
[OH2+]C(Cl)c1ccc(C(F)(F)F)cc1,O,7.637

COc1c(C(Br)CSC)cccc1P(C)C

ion formed,atom,proton affinity (eV)
COc1c(C(Br)CSC)cccc1[PH+](C)C,P,10.119
C[OH+]c1c(C(Br)CSC)cccc1P(C)C,O,9.054
COc1c(C(Br)C[SH+]C)cccc1P(C)C,S,8.894

CCS

ion formed,atom,proton affinity (eV)
CC[SH2+],S,8.202

C=CCCC(=N)OCCC#N

ion formed,atom,proton affinity (eV)
C=CCCC(=[NH2+])OCCC#N,N,9.633
C=CCCC(=N)OCCC#[NH+],N,8.386
C=CCCC(=N)[OH+]CCC#N,O,7.781